## Geometry, computed (isolated molecules, Å, at the energy minimum)

54
C18H33NOSi
C 0.456 0.402 -0.166
H -0.716 -2.379 -0.629
H -3.325 -0.634 1.817
H 3.711 1.694 1.923
H 1.510 -1.541 1.681
H -2.174 1.474 -1.113
H -0.922 3.223 2.487
C 2.397 -2.800 -1.416
H -5.906 -0.608 -3.066
H 3.403 0.798 -1.686
N -2.018 2.324 1.242
H -0.080 1.051 -0.875
C -3.991 -0.617 -1.851
H 3.810 2.419 -1.127
H 2.592 -2.866 1.264
C -0.477 0.329 1.065
C -2.376 -0.131 2.002
H 2.524 -2.407 -2.426
H -2.836 -1.382 -0.318
H 2.818 -1.027 -0.345
C -2.741 -0.606 -1.081
H 0.377 3.458 0.243
H 1.201 -0.441 -1.937
Si 1.948 1.505 0.223
H -1.244 -1.768 1.079
H -0.040 0.898 1.891
C -2.624 0.775 -0.403
H -2.025 -1.661 -2.781
H 2.412 0.669 2.516
H 2.043 3.955 0.581
C -1.587 -0.997 -2.036
H -3.643 1.133 -0.233
H -0.007 -2.396 -2.209
C 2.981 1.736 -1.322
H -2.389 0.319 2.992
C 1.714 -2.307 0.936
H 2.382 2.166 -2.127
C 1.966 -1.705 -0.441
H 1.670 -3.611 -1.457
H -0.555 -1.295 2.628
H -3.005 2.568 1.246
C 1.295 3.181 0.763
C -5.009 -0.608 -2.499
C 3.018 0.898 1.638
C -0.382 -1.725 -1.435
H 0.872 -2.999 0.920
C -1.915 0.895 0.941
O -1.618 2.572 2.598
C -1.082 -0.933 1.749
H -1.265 -0.106 -2.582
H 1.095 3.179 1.836
C 0.806 -0.856 -0.999
H 3.607 0.014 1.398
H 3.348 -3.230 -1.100
SMILES: C#C[C@H]1CC[C@H](C(C)C)[C@H]([Si](C)(C)C)[C@@H]2CC[C@]2(NO)C1

54
C18H33NOSi
H -0.561 -2.862 0.530
C 2.373 0.979 3.683
H -2.561 -0.629 -3.309
O 3.148 -2.120 0.666
H -0.482 1.916 0.240
H -2.215 2.949 -1.245
H 1.728 -1.942 -0.640
H -2.170 -2.150 0.665
C -2.903 2.114 1.294
H -3.474 -0.747 -1.805
H 2.918 -2.494 1.520
H 2.513 1.733 1.060
C -2.703 -1.227 -2.407
Si -1.089 -1.480 -1.483
H -2.368 3.067 1.290
H 0.904 -2.848 -2.275
H 1.919 -0.843 -2.598
C -0.365 0.241 -1.060
C 2.528 0.661 1.274
C 3.249 0.101 -1.136
H -0.144 -0.763 1.224
H 3.431 1.935 5.447
H -3.873 2.358 -1.160
C 0.236 0.915 2.486
H -2.698 1.623 2.244
H -3.051 0.339 0.107
C -2.479 1.274 0.090
H -0.619 -3.338 -2.986
H 3.746 1.067 -1.045
N 1.914 -1.495 0.252
H -3.970 2.332 1.253
H -1.577 -0.123 1.966
C 1.682 0.394 2.530
C 2.935 1.492 4.620
H 3.561 0.412 1.523
C -2.828 2.047 -1.179
H -0.173 0.805 3.491
H 2.187 0.858 -2.986
C -1.459 -2.599 -0.029
H 0.252 1.988 2.279
H -1.904 -3.520 -0.412
C 2.109 0.138 -2.173
H 3.998 -0.684 -1.212
H 0.201 -1.903 -3.588
C -0.980 0.937 0.180
C 2.195 -0.086 -0.011
C -0.646 0.168 1.477
H 1.633 -0.688 2.685
H -2.674 1.467 -2.085
H 1.254 1.584 -0.885
H -3.085 -2.201 -2.718
C 1.150 0.502 -1.020
H -0.681 0.815 -1.943
C -0.032 -2.467 -2.684
SMILES: C#C[C@H]1CC[C@H](C(C)C)[C@H]([Si](C)(C)C)[C@@H]2CC[C@@]2(NO)C1

54
C18H33NOSi
H 1.687 2.553 -0.669
H -2.300 -0.214 0.328
C -1.685 0.124 -2.828
H -3.448 0.055 2.416
H -2.319 0.786 -2.236
H -2.291 -0.246 -3.659
C 3.180 -0.534 -0.403
H -0.569 2.386 2.227
H -0.882 0.718 -3.263
H -3.142 -2.659 -2.384
C 1.120 -0.718 0.115
C 2.495 4.035 2.723
C -1.424 -1.720 2.571
O 2.565 1.277 -2.663
H 2.013 -2.159 -1.280
C -2.653 -2.356 -1.455
H 3.135 2.056 0.155
H 2.942 4.840 3.250
H -2.410 -3.264 -0.900
C -1.275 -0.015 0.664
C 1.367 2.017 1.383
H 0.264 -3.359 -2.406
H -2.529 1.553 2.525
H 1.254 -0.578 1.191
H -2.247 -2.202 2.037
C -0.031 -2.443 -2.920
H 2.917 0.694 -3.338
C 2.210 -1.727 -0.304
H 3.913 -0.515 -1.207
H -3.383 -1.795 -0.871
H -0.184 3.355 0.832
H 2.445 -2.516 0.407
C -0.362 -0.988 -0.124
C -2.519 0.496 2.785
H -2.523 0.419 3.873
H -0.411 0.154 2.644
C 1.993 3.114 2.127
H -0.596 -2.732 -3.809
Si -1.106 -1.363 -1.838
H 1.492 1.119 1.991
C 1.969 0.407 -0.567
C -0.132 2.338 1.229
C -1.323 -0.246 2.190
H -0.601 1.524 -0.704
H 0.868 -1.918 -3.238
C 2.078 1.817 0.037
C -1.000 1.470 0.310
H -1.961 1.988 0.255
N 1.613 0.427 -1.985
H -1.620 -1.817 3.640
H -0.511 -2.272 2.354
H -0.516 -1.983 0.316
H 0.752 0.958 -2.072
H 3.680 -0.345 0.547
SMILES: C#C[C@H]1CC[C@H](C(C)C)[C@@H]([Si](C)(C)C)[C@H]2CC[C@]2(NO)C1

56
C19H32NO2PS
H 0.743 1.105 3.258
H 0.776 0.214 -1.572
O 0.304 2.807 1.289
P 1.653 -4.836 -0.166
C 0.197 -5.504 -1.069
H -3.965 3.013 -3.209
H -0.364 2.390 -2.351
H -0.885 -1.173 0.571
C -1.818 4.549 -3.444
C 1.594 -5.956 1.290
H -1.327 1.328 0.325
H -0.791 4.984 -5.419
C 0.883 -3.321 0.572
H -2.264 1.346 -3.144
C 0.601 -2.278 -0.512
H 1.849 -0.174 0.720
H -0.694 -5.532 -0.439
C 1.784 -2.728 1.659
C -2.442 1.800 -2.170
H 0.621 -5.932 1.786
H 2.367 -5.688 2.008
H -0.571 4.408 -1.066
H 1.903 -3.428 2.487
C 1.192 -1.420 2.176
H -0.010 -4.903 -1.953
H 0.226 -1.628 2.647
H -3.016 5.121 -1.834
C -1.120 2.336 -1.565
H 2.779 -2.529 1.248
C -2.468 4.241 -2.170
C 1.166 0.538 4.083
C 0.626 2.141 0.168
C -0.143 0.081 -0.995
H -1.932 3.757 -0.145
C -3.386 3.012 -2.289
H -0.069 -3.616 1.034
C -1.450 3.767 -1.125
H 0.371 0.083 4.671
H 0.990 4.008 2.755
H 1.791 -6.974 0.956
C -0.563 1.443 -0.449
S 2.280 -0.726 3.440
C -1.272 4.774 -4.496
N 0.956 -0.443 1.125
C 0.077 -0.971 0.082
H 1.786 4.260 1.174
H 2.194 2.836 2.146
H -2.880 1.031 -1.532
H -0.118 -2.665 -1.238
H 1.751 1.195 4.722
H -0.905 -0.286 -1.684
H -4.085 3.029 -1.452
O 1.731 2.167 -0.318
C 1.397 3.524 1.874
H 0.424 -6.516 -1.403
H 1.527 -2.062 -1.057
SMILES: C#C[C@H]1CC[C@H]([C@@H](C[C@H]2C[C@@H](P(C)C)C[C@@H](SC)N2)C(=O)OC)C1